## Isomers, computed (isolated molecules, 298.15 K)

### C11H10N2O2S (±0.7 kcal/mol)

{"isomer": "Nc1ccc(N(C(=O)O)c2cccs2)cc1", "relative_enthalpy_kcal_per_mol": 0.0}
{"isomer": "C[C@H](c1cncnc1)c1cscc1C(=O)O", "relative_enthalpy_kcal_per_mol": 3.5}
{"isomer": "CSc1ccc(-c2ccc([N+](=O)[O-])cc2)[nH]1", "relative_enthalpy_kcal_per_mol": 73.1}

### C15H25N5O4 (±0.3 kcal/mol)

{"isomer": "CC(=O)[C@]12CCCCOC[C@H]1OC[C@H](OCc1nnn[nH]1)[C@@H]2CN", "relative_enthalpy_kcal_per_mol": 0.0}
{"isomer": "CC(=O)[C@]12CCCCOC[C@H]1OC[C@H](OCc1nnn[nH]1)[C@H]2CN", "relative_enthalpy_kcal_per_mol": 0.0}
{"isomer": "CC(=O)[C@]12CCCCOC[C@@H]1OC[C@H](OCc1nnn[nH]1)[C@H]2CN", "relative_enthalpy_kcal_per_mol": 4.8}
{"isomer": "CC(=O)[C@]12CCCCOC[C@H]1OC[C@@H](OCc1nnn[nH]1)[C@H]2CN", "relative_enthalpy_kcal_per_mol": 5.0}